Computed positions (Å) and forces (eV/Å, ±0.009), one bond to hydrogen stretched or pressed. Atoms in the order of the SMILES, hydrogens last

| molecule | bond | relaxed length (Å) | length (Å) | force on H, away from its neighbour (eV/Å) | energy above the relaxed shape (eV) |
| --- | --- | --- | --- | --- | --- |
| C=C[C@@H](CF)SC#N | C3–H12 | 1.09 | 1.31 | -3.90 | 0.52 |
| COC(=O)C=C=CCOc1ccccc1 | C8–H21 | 1.09 | 1.00 | 3.60 | 0.14 |
| C=C[C@@H]1C[C@H]1Cl | C4–H11 | 1.08 | 1.19 | -2.81 | 0.17 |
| CC(C)[C@@H](C=O)/C=C\c1ccc(Cl)cc1 | C11–H28 | 1.08 | 1.40 | -4.84 | 1.06 |
| COC/N=C(\Cc1ccc(N)cc1)OC | C1–H16 | 1.08 | 1.40 | -4.57 | 1.01 |
| S[C@@H]1N[C@@H]1c1ccccc1 | C4–H14 | 1.08 | 1.00 | 3.75 | 0.15 |

**C=C[C@@H](CF)SC#N**

{"atoms": ["C", "C", "C", "C", "F", "S", "C", "N", "H", "H", "H", "H", "H", "H"],
 "positions": [[1.4, 1.13, 0.87], [1.0, 0.05, 0.21], [-0.36, -0.09, -0.37], [-0.37, -0.59, -1.8], [0.19, -1.85, -1.86], [-1.37, -1.29, 0.61], [-1.55, -0.33, 1.99], [-1.67, 0.33, 2.93], [2.39, 1.2, 1.29], [0.73, 1.97, 1.02], [1.66, -0.8, 0.08], [-1.0, 1.05, -0.33], [-1.39, -0.66, -2.19], [0.23, 0.08, -2.42]],
 "forces": [[0.07, -0.01, 0.01], [-0.16, 0.29, 0.05], [-1.73, 2.9, 0.13], [-0.1, 0.19, -0.03], [0.01, -0.01, 0.05], [0.0, 0.12, -0.02], [0.01, -0.02, 0.0], [-0.01, 0.0, 0.0], [-0.01, -0.01, 0.0], [-0.01, -0.02, -0.02], [-0.01, -0.05, -0.02], [1.94, -3.38, -0.16], [-0.01, 0.0, 0.0], [0.0, 0.0, 0.0]]}

**COC(=O)C=C=CCOc1ccccc1**

{"atoms": ["C", "O", "C", "O", "C", "C", "C", "C", "O", "C", "C", "C", "C", "C", "C", "H", "H", "H", "H", "H", "H", "H", "H", "H", "H", "H", "H"],
 "positions": [[-1.32, -0.24, -3.7], [-0.02, -0.42, -3.13], [-0.01, -1.1, -1.97], [-1.0, -1.55, -1.45], [1.37, -1.19, -1.44], [1.58, -1.69, -0.24], [1.71, -2.16, 0.96], [1.67, -1.32, 2.21], [1.72, 0.07, 1.98], [0.55, 0.71, 1.64], [0.63, 2.1, 1.61], [-0.49, 2.84, 1.28], [-1.69, 2.21, 0.97], [-1.75, 0.83, 0.98], [-0.64, 0.06, 1.32], [-1.81, -1.2, -3.82], [-1.16, 0.24, -4.65], [-1.93, 0.39, -3.05], [2.17, -0.81, -2.05], [1.86, -3.23, 1.1], [0.86, -1.56, 2.75], [2.55, -1.54, 2.81], [1.57, 2.57, 1.86], [-0.42, 3.92, 1.27], [-2.56, 2.79, 0.7], [-2.67, 0.32, 0.72], [-0.7, -1.01, 1.28]],
 "forces": [[0.02, 0.01, 0.01], [0.0, -0.01, -0.01], [0.05, 0.02, -0.01], [-0.04, -0.01, 0.02], [0.01, 0.02, -0.02], [0.0, -0.02, 0.01], [0.06, -0.02, -0.06], [2.76, 0.75, -1.8], [0.05, 0.13, -0.05], [0.0, -0.01, 0.0], [-0.02, 0.0, 0.0], [0.01, 0.01, 0.0], [-0.03, 0.01, -0.01], [0.01, 0.0, 0.01], [0.01, 0.0, 0.02], [-0.01, -0.02, -0.01], [0.0, 0.01, 0.0], [-0.01, 0.0, 0.0], [-0.02, -0.01, 0.01], [0.0, 0.01, 0.0], [-2.92, -0.85, 1.93], [0.06, 0.01, -0.04], [0.0, 0.0, 0.0], [0.0, -0.01, 0.0], [0.02, -0.01, 0.0], [-0.01, 0.0, 0.0], [0.0, 0.0, 0.0]]}

**C=C[C@@H]1C[C@H]1Cl**

{"atoms": ["C", "C", "C", "C", "C", "Cl", "H", "H", "H", "H", "H", "H", "H"],
 "positions": [[0.74, -1.82, 0.47], [-0.37, -1.09, 0.61], [-0.7, 0.1, -0.19], [0.32, 0.83, -1.02], [-0.18, 1.44, 0.24], [-1.22, 2.85, 0.15], [1.48, -1.6, -0.29], [0.93, -2.67, 1.11], [-1.08, -1.37, 1.37], [-1.72, 0.14, -0.58], [-0.05, 1.31, -2.04], [1.34, 0.47, -1.03], [0.47, 1.47, 1.1]],
 "forces": [[-0.04, 0.03, -0.01], [0.03, -0.04, 0.01], [-0.04, 0.02, -0.08], [-0.88, 1.07, -2.24], [-0.03, 0.06, -0.04], [0.0, 0.0, 0.02], [0.02, 0.0, -0.01], [0.01, -0.02, 0.01], [0.0, 0.01, 0.0], [0.02, 0.0, 0.02], [0.9, -1.14, 2.4], [0.01, 0.02, -0.08], [0.02, 0.0, -0.01]]}

**CC(C)[C@@H](C=O)/C=C\c1ccc(Cl)cc1**

{"atoms": ["C", "C", "C", "C", "C", "O", "C", "C", "C", "C", "C", "C", "Cl", "C", "C", "H", "H", "H", "H", "H", "H", "H", "H", "H", "H", "H", "H", "H", "H", "H"],
 "positions": [[1.52, 1.85, -2.52], [0.49, 2.06, -1.42], [-0.92, 1.88, -1.97], [0.74, 1.1, -0.25], [2.14, 1.29, 0.29], [2.94, 0.41, 0.46], [-0.22, 1.35, 0.88], [-0.88, 0.43, 1.61], [-0.82, -1.03, 1.5], [0.37, -1.73, 1.22], [0.36, -3.12, 1.13], [-0.82, -3.81, 1.3], [-0.83, -5.54, 1.17], [-2.0, -3.15, 1.6], [-1.99, -1.76, 1.7], [1.46, 0.83, -2.91], [2.54, 2.01, -2.17], [1.34, 2.54, -3.35], [0.59, 3.08, -1.04], [-1.11, 2.58, -2.79], [-1.68, 2.05, -1.2], [-1.05, 0.87, -2.35], [0.66, 0.07, -0.6], [2.4, 2.34, 0.54], [-0.4, 2.39, 1.11], [-1.58, 0.81, 2.34], [1.3, -1.2, 1.11], [1.55, -3.81, 0.86], [-2.92, -3.71, 1.74], [-2.91, -1.24, 1.93]],
 "forces": [[0.0, 0.01, -0.01], [-0.01, -0.03, 0.0], [-0.01, 0.0, 0.03], [0.0, 0.02, -0.03], [-0.01, 0.03, 0.0], [0.02, -0.03, 0.0], [-0.04, -0.03, 0.04], [0.05, 0.04, -0.03], [-0.07, -0.06, 0.0], [0.37, -0.08, -0.07], [3.58, -2.03, -0.79], [0.27, -0.32, -0.07], [-0.03, 0.01, 0.01], [0.03, 0.11, 0.0], [-0.04, 0.01, 0.01], [0.0, 0.0, 0.0], [0.0, 0.0, 0.0], [0.0, -0.01, 0.0], [0.01, 0.01, 0.01], [0.0, 0.01, -0.01], [0.01, 0.0, -0.01], [0.0, -0.01, 0.0], [0.0, -0.01, 0.0], [0.0, 0.0, 0.0], [0.0, -0.01, 0.0], [0.0, -0.01, 0.0], [-0.03, 0.0, 0.01], [-4.11, 2.38, 0.91], [0.01, -0.02, 0.0], [0.0, -0.01, 0.0]]}

**COC/N=C(\Cc1ccc(N)cc1)OC**

{"atoms": ["C", "O", "C", "N", "C", "C", "C", "C", "C", "C", "N", "C", "C", "O", "C", "H", "H", "H", "H", "H", "H", "H", "H", "H", "H", "H", "H", "H", "H", "H", "H"],
 "positions": [[1.4, -2.04, -1.34], [0.0, -2.25, -1.31], [-0.65, -1.71, -2.44], [-0.57, -0.26, -2.54], [-1.06, 0.44, -1.6], [-1.71, 0.01, -0.32], [-0.8, 0.16, 0.88], [-0.44, 1.42, 1.36], [0.4, 1.56, 2.45], [0.9, 0.44, 3.11], [1.79, 0.58, 4.18], [0.55, -0.82, 2.64], [-0.29, -0.95, 1.54], [-1.02, 1.78, -1.67], [-0.36, 2.32, -2.82], [1.93, -2.68, -0.21], [1.64, -0.97, -1.29], [1.83, -2.46, -2.25], [-1.69, -2.04, -2.37], [-0.21, -2.12, -3.35], [-2.6, 0.63, -0.18], [-2.03, -1.03, -0.4], [-0.82, 2.31, 0.86], [0.66, 2.55, 2.81], [1.68, 1.44, 4.69], [1.81, -0.21, 4.81], [0.93, -1.71, 3.13], [-0.54, -1.94, 1.17], [0.68, 2.0, -2.85], [-0.43, 3.4, -2.71], [-0.85, 2.0, -3.73]],
 "forces": [[1.13, -1.79, 3.01], [0.38, -0.1, 0.27], [-0.01, 0.04, -0.12], [0.02, -0.01, -0.01], [-0.02, 0.04, 0.03], [-0.01, 0.03, -0.02], [-0.01, 0.0, 0.0], [0.0, 0.01, 0.01], [0.01, 0.02, 0.01], [0.02, -0.03, 0.02], [-0.02, 0.01, -0.04], [-0.01, 0.01, 0.0], [0.01, -0.01, 0.01], [0.02, -0.03, -0.01], [-0.01, 0.02, -0.02], [-1.71, 2.11, -3.68], [0.09, -0.1, 0.28], [0.09, -0.18, 0.21], [0.03, 0.0, 0.01], [-0.01, 0.0, 0.01], [0.01, -0.01, 0.0], [-0.01, -0.02, 0.01], [0.0, 0.0, 0.0], [-0.01, -0.01, -0.01], [0.0, 0.01, 0.01], [0.0, -0.01, 0.01], [0.0, 0.0, 0.0], [0.01, -0.01, 0.0], [0.0, -0.01, 0.0], [0.0, -0.01, 0.0], [0.01, 0.0, 0.01]]}

**S[C@@H]1N[C@@H]1c1ccccc1**

{"atoms": ["S", "C", "N", "C", "C", "C", "C", "C", "C", "C", "H", "H", "H", "H", "H", "H", "H", "H", "H"],
 "positions": [[-2.36, -1.61, -0.99], [-1.04, -2.3, 0.0], [-0.89, -1.92, 1.39], [0.17, -1.56, 0.44], [0.37, -0.12, 0.15], [-0.37, 0.87, 0.8], [-0.17, 2.21, 0.49], [0.76, 2.58, -0.47], [1.51, 1.6, -1.12], [1.31, 0.26, -0.81], [-2.05, -0.33, -0.75], [-0.9, -3.34, -0.26], [-0.62, -2.71, 1.96], [1.01, -2.1, 0.46], [-1.09, 0.57, 1.55], [-0.75, 2.97, 1.0], [0.91, 3.62, -0.7], [2.24, 1.88, -1.86], [1.89, -0.5, -1.31]],
 "forces": [[0.0, 0.0, 0.01], [-0.04, 0.0, -0.01], [-0.07, 0.01, 0.02], [-2.99, 1.98, -0.13], [-0.07, 0.02, 0.02], [0.0, 0.02, -0.01], [-0.03, 0.0, 0.03], [0.03, -0.05, -0.02], [-0.02, 0.01, 0.03], [0.0, 0.01, 0.0], [0.0, 0.0, 0.0], [0.0, 0.02, 0.0], [0.02, -0.01, 0.01], [3.14, -2.04, 0.09], [0.01, 0.01, 0.0], [0.01, 0.0, -0.01], [0.0, 0.03, -0.01], [0.01, 0.0, -0.01], [0.0, -0.01, -0.01]]}